Electron affinities of radicals (computed, gas phase, 298.15 K, ±0.02 eV):

radical: anion; electron affinity (eV)
- [CH2]S(=O)(=O)CC(F)(F)F: [CH2-]S(=O)(=O)CC(F)(F)F; 2.684
- CS(=O)(=O)[CH]C(F)(F)F: CS(=O)(=O)[CH-]C(F)(F)F; 3.134
- [CH2]S(=O)(=O)CC(F)F: [CH2-]S(=O)(=O)CC(F)F; 2.570
- CS(=O)(=O)[CH]C(F)F: CS(=O)(=O)[CH-]C(F)F; 2.984
- [CH2]S(=O)(=O)CC1CC1: [CH2-]S(=O)(=O)CC1CC1; 2.223
- CS(=O)(=O)[CH]C1CC1: CS(=O)(=O)[CH-]C1CC1; 1.920
- [CH2]S(=O)(=O)CCl: [CH2-]S(=O)(=O)CCl; 2.627
- CS(=O)(=O)[CH]Cl: CS(=O)(=O)[CH-]Cl; 2.358
- [CH2]S(=O)(=O)COC(F)(F)F: [CH2-]S(=O)(=O)COC(F)(F)F; 2.768
- CS(=O)(=O)[CH]OC(F)(F)F: CS(=O)(=O)[CH-]OC(F)(F)F; 2.580
- [CH2]S(=O)(=O)CS(C)(=O)=O: [CH2-]S(=O)(=O)CS(C)(=O)=O; 2.855
- CS(=O)(=O)[CH]S(C)(=O)=O: CS(=O)(=O)[CH-]S(C)(=O)=O; 3.565
- [CH2]S(=O)(=O)C[SiH3]: [CH2-]S(=O)(=O)C[SiH3]; 2.369
- CS(=O)(=O)[CH][SiH3]: CS(=O)(=O)[CH-][SiH3]; 2.748
- [CH2]S(=O)(=O)Cc1ccc(C(F)(F)F)cc1: [CH2-]S(=O)(=O)Cc1ccc(C(F)(F)F)cc1; 2.624
- CS(=O)(=O)[CH]c1ccc(C(F)(F)F)cc1: CS(=O)(=O)[CH-]c1ccc(C(F)(F)F)cc1; 2.766